**Electron affinities of radicals (computed, isolated molecules, 298.15 K, from a machine-learned potential, ±2 kJ/mol)**

radical: anion | electron affinity (kJ/mol)
CS[C](N)C(=O)OCF: CS[C-](N)C(=O)OCF | 160.6